## Conformers of C[S@](=O)/C=C/C=C\[N+](=O)[O-], computed (isolated molecules, atoms numbered as in the SMILES, hydrogens last, machine-learned potential, ±0.004 eV)

| conformer | shape | relative energy (eV) |
| --- | --- | --- |
| 1 | C1-S2-C4-C5 119°; C4-C5-C6-C7 178°; C6-C7-N8-O9 -1° | 0.000 |
| 2 | C1-S2-C4-C5 -113°; C4-C5-C6-C7 -176°; C6-C7-N8-O9 -2° | 0.049 |
| 3 | C1-S2-C4-C5 118°; C4-C5-C6-C7 39°; C6-C7-N8-O9 -24° | 0.125 |
| 4 | C1-S2-C4-C5 -117°; C4-C5-C6-C7 -51°; C6-C7-N8-O9 142° | 0.239 |